Acidities of C=NOC(=O)C[SiH3] (calculated, isolated molecules, 298.15 K, from a machine-learned potential, ±0.4 kcal/mol):

ion formed: atom | deprotonation enthalpy (kcal/mol)
C=NOC(=O)[CH-][SiH3]: C | 351.7